Bond strengths of C[Si](C)(C)C=CCl, calculated (isolated molecules, 298.15 K, machine-learned potential, ±0.4 kcal/mol)

{"bond": "C-Si", "radicals_formed": "methyl radical ([CH3]) + C[Si](C)C=CCl", "bond_dissociation_enthalpy_kcal_per_mol": 90.8}
{"bond": "C-Si", "radicals_formed": "C[Si](C)C + [CH]=CCl", "bond_dissociation_enthalpy_kcal_per_mol": 103.9}
{"bond": "C-Cl", "radicals_formed": "[CH]=C[Si](C)(C)C + chlorine atom ([Cl])", "bond_dissociation_enthalpy_kcal_per_mol": 92.6}
{"bond": "C-H", "radicals_formed": "[CH2][Si](C)(C)C=CCl + hydrogen atom ([H])", "bond_dissociation_enthalpy_kcal_per_mol": 100.7}
{"bond": "C-H", "radicals_formed": "C[Si](C)(C)[C]=CCl + hydrogen atom ([H])", "bond_dissociation_enthalpy_kcal_per_mol": 102.6}
{"bond": "C-H", "radicals_formed": "C[Si](C)(C)C=[C]Cl + hydrogen atom ([H])", "bond_dissociation_enthalpy_kcal_per_mol": 105.5}